**Reaction enthalpies from bond strengths, computed (gas phase, 298.15 K, bond dissociation enthalpies in kcal/mol, ±0.5 kcal/mol)**

CCC(C)(OC)OC + OO -> CO + COC(C)(CO)OC
Broken: C-C in CCC(C)(OC)OC 90.7, O-O in OO 50.1
Formed: C-O in CO 91.8, C-O in COC(C)(CO)OC 96.1
ΔH = 140.8 - 187.9 = -47.1 kcal/mol